# Electron affinities of radicals, computed (isolated molecules, 298.15 K, ±0.5 kcal/mol)

| radical | anion | electron affinity (kcal/mol) |
| --- | --- | --- |
| [CH2]C(=O)c1ccc(C)cn1 | [CH2-]C(=O)c1ccc(C)cn1 | 45.3 |
| [CH2]S(=O)(=O)c1cccc2ccc(F)cc12 | [CH2-]S(=O)(=O)c1cccc2ccc(F)cc12 | 59.0 |
| [O]CNC(=O)NC[N+](=O)[O-] | O=C(NC[O-])NC[N+](=O)[O-] | 76.7 |
| O=C([N]CO)NC[N+](=O)[O-] | O=C([N-]CO)NC[N+](=O)[O-] | 77.5 |
| O=C([N]C[N+](=O)[O-])NCO | O=C([N-]C[N+](=O)[O-])NCO | 83.6 |
| NCCOP([O])(=O)O | NCCOP(=O)([O-])O | 97.2 |